Enthalpies of isomers, computed (isolated molecules, 298.15 K):

**C10H16O (±0.2 kcal/mol)**

isomer	ΔH relative to the lowest isomer listed (kcal/mol)
C#C[C@H]1CCC[C@H](OCC)C1	0.0
C#C[C@H]1CCC[C@@H](OCC)C1	0.4

**C8H10N2 (±0.2 kcal/mol)**

isomer	ΔH relative to the lowest isomer listed (kcal/mol)
C/N=C/Cc1ccncc1	0.0
C/N=C\Cc1ccncc1	3.9

**C8H14FNO (±0.5 kcal/mol)**

isomer	ΔH relative to the lowest isomer listed (kcal/mol)
CC(C)N1CC[C@H](F)CC1=O	0.0
C=CO[C@H](/C=C/N(C)C)CF	59.7
C=C[C@H](CF)O/C=C/N(C)C	66.6

**C9H18FN3O2 (±0.7 kcal/mol)**

isomer	ΔH relative to the lowest isomer listed (kcal/mol)
CN(C)[C@]1(/C(O)=N/O)CCNCC[C@H]1F	0.0
CO[C@H](N[C@]1(F)C[C@@H]1C)/C(=N\O)N(C)C	23.5